# Proton affinities, computed (isolated molecules, 298.15 K, machine-learned potential, ±0.5 kcal/mol)

## NC1CC(S)OC1=O

ion formed: atom, proton affinity (kcal/mol)
[NH3+]C1CC(S)OC1=O: N, 209.8
NC1CC(S)OC1=[OH+]: O, 203.3
NC1CC([SH2+])OC1=O: S, 185.4
NC1CC(S)[OH+]C1=O: O, 181.5

## COc1c[nH]c(F)n1

COc1c[nH]c(F)[nH+]1: N, 217.4
C[OH+]c1c[nH]c(F)n1: O, 185.4

## NC(N)C(=O)OCCl

NC([NH3+])C(=O)OCCl: N, 216.1